**Acidities (computed, isolated molecules, 298.15 K, machine-learned potential, ±0.5 kcal/mol)**

CN(C)CC(=O)CCc1ccccc1:

| ion formed | atom | deprotonation enthalpy (kcal/mol) |
| --- | --- | --- |
| CN(C)CC(=O)[CH-]Cc1ccccc1 | C | 358.8 |
| CN(C)[CH-]C(=O)CCc1ccccc1 | C | 360.4 |

NNc1cnsc1:

| ion formed | atom | deprotonation enthalpy (kcal/mol) |
| --- | --- | --- |
| N[N-]c1cnsc1 | N | 358.5 |
| [NH-]Nc1cnsc1 | N | 377.6 |